# Proton affinities (calculated, isolated molecules, 298.15 K, from a machine-learned potential, ±0.5 kcal/mol)

## COC(=O)C1=CCCC1

ion formed,atom,proton affinity (kcal/mol)
COC(=[OH+])C1=CCCC1,O,205.3
C[OH+]C(=O)C1=CCCC1,O,184.3

## COC(=O)C1C=CCC1

ion formed,atom,proton affinity (kcal/mol)
COC(=[OH+])C1C=CCC1,O,204.6

## COC1=CCCC1SC

ion formed,atom,proton affinity (kcal/mol)
COC1=CCCC1[SH+]C,S,209.6
C[OH+]C1=CCCC1SC,O,196.3

## COC1C=CCC1

ion formed,atom,proton affinity (kcal/mol)
C[OH+]C1C=CCC1,O,200.7